Computed electron affinities of radicals (isolated molecules, 298.15 K, ±2 kJ/mol)

radical,anion,electron affinity (kJ/mol)
CP(C)CSS[CH]C#N,CP(C)CSS[CH-]C#N,247